## Computed conformers (isolated molecules, atoms numbered as in the SMILES, hydrogens last, machine-learned potential, ±0.4 kJ/mol)

### CC#CCC(=O)O[C@H](C)CC1CCC1

| conformer | shape | relative energy (kJ/mol) |
| --- | --- | --- |
| 1 | C3-C4-C5-O6 -2°; C4-C5-O7-C8 180°; C5-O7-C8-C9 -82°; O7-C8-C10-C11 -64°; C8-C10-C11-C12 -66° | 0.00 |
| 2 | C3-C4-C5-O6 -6°; C4-C5-O7-C8 -180°; C5-O7-C8-C9 -85°; O7-C8-C10-C11 -64°; C8-C10-C11-C12 180° | 1.08 |
| 3 | C3-C4-C5-O6 -109°; C4-C5-O7-C8 -168°; C5-O7-C8-C9 -159°; O7-C8-C10-C11 57°; C8-C10-C11-C12 83° | 1.51 |
| 4 | C3-C4-C5-O6 165°; C4-C5-O7-C8 -179°; C5-O7-C8-C9 -81°; O7-C8-C10-C11 66°; C8-C10-C11-C12 -173° | 1.64 |
| 5 | C3-C4-C5-O6 128°; C4-C5-O7-C8 -180°; C5-O7-C8-C9 -154°; O7-C8-C10-C11 -171°; C8-C10-C11-C12 64° | 2.29 |

### C1NC[C@H]2C[C@H]3OCN[C@H]3C[C@H]2N1

| conformer | shape | relative energy (kJ/mol) |
| --- | --- | --- |
| 1 | differs in other angles | 0.00 |
| 2 | C5 on C4 equatorial; C11 on C12 axial; C3 on C4 axial; O7 on C6 axial; N9 on C10 equatorial; N13 on C12 equatorial | 1.54 |
| 3 | differs in other angles | 11.23 |
| 4 | differs in other angles | 12.03 |
| 5 | differs in other angles | 12.91 |